## Calculated tautomeric equilibria (isolated molecules, 298.15 K, ±1.4 kJ/mol)

| tautomer A | tautomer B | ΔH (A to B) (kJ/mol) | ΔG (A to B) (kJ/mol) |
| --- | --- | --- | --- |
| O=C(O)CNC(=O)NCO | O=C(O)CN=C(O)NCO | 69 | 73 |
| O=C(O)CNC(=O)NCO | OCN=C(O)NC=C(O)O | 148 | 153 |
| O=C(O)CNC(=O)NCO | OCNC(O)=NC=C(O)O | 155 | 156 |
| O=C(O)CNC(=O)NCO | O=C(O)CNC(O)=NCO | 70 | 72 |
| NC(C=O)C(=O)O | N=C(C=O)C(O)O | 98 | 95 |
| NC(C=O)C(=O)O | N=C(CO)C(=O)O | 19 | 18 |
| NC(C=O)C(=O)O | NC(=CO)C(=O)O | -2 | -3 |
| NC(C=O)C(=O)O | NC(C=O)=C(O)O | 22 | 26 |
| COC(C)N=O | COC(C)=NO | -94 | -94 |